**Calculated isomers of C11H13NO (isolated molecules, 298.15 K, from a machine-learned potential, ±0.01 eV)**

isomer: enthalpy above the lowest of these (eV)
CO/C=C(\c1ccncc1)C1CC1: 0.000
CO/C=C(/c1ccncc1)C1CC1: 0.010